**Conformers of C[S@@](=O)[C@@H]1CC[C@@H](Br)C1, calculated (isolated molecules, atoms numbered as in the SMILES, hydrogens last, from a machine-learned potential, ±0.4 kJ/mol)**

conformer	shape	energy above the lowest (kJ/mol)
1	C1-S2-C4-C5 -67°	0.00
2	C1-S2-C4-C5 -64°	3.79
3	C1-S2-C4-C5 -174°	4.78
4	C1-S2-C4-C5 -165°	10.37
5	C1-S2-C4-C5 56°	11.43